**Calculated reaction enthalpies from bond strengths (isolated molecules, 298.15 K, bond dissociation enthalpies in kcal/mol, from a machine-learned potential, ±0.5 kcal/mol)**

C=CC(F)S(C)=O + Cl (hydrogen chloride) -> CS(=O)C(F)Cl + C=C (ethylene)
Broken: C-C in C=CC(F)S(C)=O 103.0, Cl-H in Cl (hydrogen chloride) 103.0
Formed: C-Cl in CS(=O)C(F)Cl 83.3, C-H in C=C (ethylene) 110.5
ΔH = 206.0 - 193.8 = 12.2 kcal/mol